Computed reaction energies (isolated molecules, 298.15 K, machine-learned potential, ±3 kJ/mol)

| reaction | heat of reaction (kJ/mol) | Gibbs energy of reaction (kJ/mol) |
| --- | --- | --- |
| C=CC(=O)CCOC + CO = C=CC(O)(CCOC)OC | -37 | 20 |
| C=CC(=O)CCOC + NO = C=CC(CCOC)=NO + O | -50 | -42 |
| C=CC(=O)CCOC + Br = COCCC(=O)CCBr | -67 | -20 |
| C=CC(=O)CCOC + O = COCCC(=O)C(C)O | -54 | -6 |
| O=C(Cc1ccccc1)Nc1cccc(Br)c1 + ClCl = O=C(Cc1cccc(Cl)c1)Nc1cccc(Br)c1 + Cl | -121 | -117 |
| O=C(Cc1ccccc1)Nc1cccc(Br)c1 + O[N+](=O)[O-] = O=C(Cc1ccccc1)Nc1cc(Br)ccc1[N+](=O)[O-] + O | -123 | -114 |
| O=C(Cc1ccccc1)Nc1cccc(Br)c1 + ClCl = O=C(Cc1ccccc1)Nc1cc(Cl)cc(Br)c1 + Cl | -120 | -117 |
| O=C(Cc1ccccc1)Nc1cccc(Br)c1 + O[N+](=O)[O-] = O=C(Cc1ccccc1[N+](=O)[O-])Nc1cccc(Br)c1 + O | -123 | -113 |
| CC(C)CNS(=O)(=O)c1cccc(CN)c1 + ClCl = CC(C)CNS(=O)(=O)c1cccc(C(N)Cl)c1 + Cl | -139 | -135 |
| CC(C)CNS(=O)(=O)c1cccc(CN)c1 + ClCl = CC(C)CNS(=O)(=O)c1cccc(CN)c1Cl + Cl | -114 | -109 |
| CC(C)CNS(=O)(=O)c1cccc(CN)c1 + O[N+](=O)[O-] = CC(C)CNS(=O)(=O)c1cccc(CN)c1[N+](=O)[O-] + O | -105 | -95 |
| CC(C)CNS(=O)(=O)c1cccc(CN)c1 + ClCl = CC(C)(Cl)CNS(=O)(=O)c1cccc(CN)c1 + Cl | -142 | -137 |
| CC1CCN(CO)CC1 + ClCl = CC1CCN(CO)CC1Cl + Cl | -133 | -131 |
| CC1CCN(CO)CC1 + ClCl = CC1CCN(C(O)Cl)CC1 + Cl | -155 | -153 |
| CC1CCN(CO)CC1 = CC1CCN(C=O)CC1 + [H][H] | 4 | -32 |
| CC(C)(C)c1cc(S)on1 + ClCl = CC(C)(C)c1noc(S)c1Cl + Cl | -110 | -106 |
| CC(C)(C)c1cc(S)on1 + O[N+](=O)[O-] = CC(C)(C)c1noc(S)c1[N+](=O)[O-] + O | -108 | -97 |
| N=C(CCl)OCC(=O)O + ClCl = N=C(CCl)OC(Cl)C(=O)O + Cl | -105 | -102 |
| N=C(CCl)OCC(=O)O = COC(=N)CCl + O=C=O | -32 | -77 |
| N=C(CCl)OCC(=O)O + C = CCOC(=N)CCl + O=CO | 25 | 15 |
| N=C(CCl)OCC(=O)O + ClCl = N=C(OCC(=O)O)C(Cl)Cl + Cl | -96 | -93 |